Enthalpies of homolysis (calculated, isolated molecules, 298.15 K, machine-learned potential, ±2 kJ/mol):

N#CC1CCC(C(F)F)C1=O:

bond	radicals formed	enthalpy of homolysis (kJ/mol)
C-F	N#CC1CCC([CH]F)C1=O + [F]	505
C-C	[C]#N + O=C1[CH]CCC1C(F)F	451
C-H	N#CC1CCC([C](F)F)C1=O + [H]	430
C-H	N#CC1[CH]CC(C(F)F)C1=O + [H]	420
C-H	N#CC1C[CH]C(C(F)F)C1=O + [H]	417
C-H	N#CC1CC[C](C(F)F)C1=O + [H]	385
C-H	N#C[C]1CCC(C(F)F)C1=O + [H]	359
C-C	N#CC1CC[CH]C1=O + F[CH]F	357

N#CC1CCC(Oc2ccccc2)C1=O:

bond	radicals formed	enthalpy of homolysis (kJ/mol)
C-H	N#CC1CCC(Oc2cc[c]cc2)C1=O + [H]	476
C-H	N#CC1CCC(Oc2[c]cccc2)C1=O + [H]	473
C-H	N#CC1CCC(Oc2c[c]ccc2)C1=O + [H]	472
C-C	[C]#N + O=C1[CH]CCC1Oc1ccccc1	449
C-O	N#CC1CCC([O])C1=O + [c]1ccccc1	417
C-H	N#CC1C[CH]C(Oc2ccccc2)C1=O + [H]	417
C-H	N#CC1[CH]CC(Oc2ccccc2)C1=O + [H]	416
C-H	N#C[C]1CCC(Oc2ccccc2)C1=O + [H]	355
C-H	N#CC1CC[C](Oc2ccccc2)C1=O + [H]	345
C-O	N#CC1CC[CH]C1=O + [O]c1ccccc1	232

N#CCC1CCC(Br)C1=O:

bond	radicals formed	enthalpy of homolysis (kJ/mol)
C-C	[C]#N + [CH2]C1CCC(Br)C1=O	506
C-H	N#CCC1[CH]CC(Br)C1=O + [H]	415
C-H	N#CCC1C[CH]C(Br)C1=O + [H]	398
C-H	N#C[CH]C1CCC(Br)C1=O + [H]	391
C-H	N#CC[C]1CCC(Br)C1=O + [H]	373
C-H	N#CCC1CC[C](Br)C1=O + [H]	368
C-C	[CH2]C#N + O=C1[CH]CCC1Br	310
C-Br	N#CCC1CC[CH]C1=O + [Br]	251

N#CCC1CCC(C2CO2)C1=O:

bond	radicals formed	enthalpy of homolysis (kJ/mol)
C-C	[C]#N + [CH2]C1CCC(C2CO2)C1=O	510
C-H	N#CCC1CCC(C2[CH]O2)C1=O + [H]	438
C-H	N#CCC1CCC([C]2CO2)C1=O + [H]	430
C-H	N#CCC1[CH]CC(C2CO2)C1=O + [H]	418
C-H	N#CCC1C[CH]C(C2CO2)C1=O + [H]	417
C-H	N#C[CH]C1CCC(C2CO2)C1=O + [H]	393
C-H	N#CC[C]1CCC(C2CO2)C1=O + [H]	374
C-C	N#CCC1CC[CH]C1=O + [CH]1CO1	368
C-H	N#CCC1CC[C](C2CO2)C1=O + [H]	366
C-C	[CH2]C#N + O=C1[CH]CCC1C1CO1	316